Electron affinities of radicals, computed (isolated molecules, 298.15 K, ±2 kJ/mol)

radical,anion,electron affinity (kJ/mol)
CC(C)(C)CN[CH]S(C)(=O)=O,CC(C)(C)CN[CH-]S(C)(=O)=O,138
[CH2]S(=O)(=O)CNCC(C)(C)C,[CH2-]S(=O)(=O)CNCC(C)(C)C,235
CC(C)CN[CH]C(=O)O,CC(C)CN[CH-]C(=O)O,104
CC(C)C[N]CC(C)(C)C,CC(C)C[N-]CC(C)(C)C,92
CC(C)C[N]CC(C)C,CC(C)C[N-]CC(C)C,87